## Isomers of C9H8ClN (computed, gas phase, 298.15 K, machine-learned potential, ±0.2 kcal/mol)

isomer: ΔH relative to the lowest isomer listed (kcal/mol)
C=C/C=N\c1ccc(Cl)cc1: 2.8
C=C/C=N/c1ccc(Cl)cc1: 0.0